## Calculated electron affinities of radicals (gas phase, 298.15 K, machine-learned potential, ±0.6 kcal/mol)

| radical | anion | electron affinity (kcal/mol) |
| --- | --- | --- |
| CS(=O)(=O)[C]1CCCC(C2CC2)O1 | CS(=O)(=O)[C-]1CCCC(C2CC2)O1 | 36.5 |
| CC#C[CH]C(=O)NCc1ccc(Cl)cc1 | CC#C[CH-]C(=O)NCc1ccc(Cl)cc1 | 44.6 |
| [CH2]S(=O)(=O)C1CCCC(C2CC2)O1 | [CH2-]S(=O)(=O)C1CCCC(C2CC2)O1 | 51.4 |
| COC1=C[N]c2cc(C(F)(F)F)ccc21 | COc1c[n-]c2cc(C(F)(F)F)ccc12 | 58.2 |
| CC#CCC(=O)[N]Cc1ccc(Cl)cc1 | CC#CCC(=O)[N-]Cc1ccc(Cl)cc1 | 71.2 |
| [C]#CC1CCCC(SC)N1 | [C-]#CC1CCCC(SC)N1 | 73.7 |